Enthalpies of isomers of C10H17F2N, calculated (isolated molecules, 298.15 K, ±0.2 kcal/mol)

| isomer | enthalpy above the lowest of these (kcal/mol) |
| --- | --- |
| CN[C@H]1[C@H]2CC[C@@H]2[C@@H](C)[C@H]1C(F)F | 23.6 |
| CN[C@H]1[C@H]2CC[C@@H]2[C@H](C)[C@@H]1C(F)F | 21.9 |
| CN[C@H]1[C@H]2CC[C@H]2[C@H](C)[C@H]1C(F)F | 3.0 |
| CN[C@H]1[C@H]2CC[C@H]2[C@@H](C)[C@@H]1C(F)F | 0.0 |